Computed bond dissociation enthalpies (isolated molecules, 298.15 K, some bonds left out, ±2 kJ/mol)

CC(=O)NN1CCOC(C(C)C)C1

| bond | radicals formed | bond dissociation enthalpy (kJ/mol) |
| --- | --- | --- |
| C-C | methyl radical ([CH3]) + CC(C)C1CN(N[C]=O)CCO1 | 369 |
| C-N | acetyl radical (C[C]=O) + CC(C)C1CN([NH])CCO1 | 321 |
| N-N | CC([NH])=O + CC(C)C1C[N]CCO1 | 300 |
| C-C | CC(=O)NN1C[CH]OCC1 + isopropyl radical (C[CH]C) | 369 |
| C-C | C[CH]C1CN(NC(C)=O)CCO1 + methyl radical ([CH3]) | 373 |
| C-H | [CH2]C(=O)NN1CCOC(C(C)C)C1 + hydrogen atom ([H]) | 411 |
| N-H | CC(=O)[N]N1CCOC(C(C)C)C1 + hydrogen atom ([H]) | 353 |
| C-H | CC(=O)NN1[CH]COC(C(C)C)C1 + hydrogen atom ([H]) | 397 |
| C-H | CC(=O)NN1C[CH]OC(C(C)C)C1 + hydrogen atom ([H]) | 407 |
| C-H | CC(=O)NN1CCO[C](C(C)C)C1 + hydrogen atom ([H]) | 403 |
| C-H | C[C](C)C1CN(NC(C)=O)CCO1 + hydrogen atom ([H]) | 408 |
| C-H | [CH2]C(C)C1CN(NC(C)=O)CCO1 + hydrogen atom ([H]) | 426 |
| C-H | CC(=O)NN1[CH]C(C(C)C)OCC1 + hydrogen atom ([H]) | 397 |

COC(=O)C=CC=CC(F)(F)F

| bond | radicals formed | bond dissociation enthalpy (kJ/mol) |
| --- | --- | --- |
| C-O | methyl radical ([CH3]) + [O]C(=O)C=CC=CC(F)(F)F | 372 |
| C-O | methoxy radical (C[O]) + O=[C]C=CC=CC(F)(F)F | 421 |
| C-C | CO[C]=O + [CH]=CC=CC(F)(F)F | 446 |
| C-C | [CH]=CC(=O)OC + [CH]=CC(F)(F)F | 501 |
| C-C | [CH]=CC=CC(=O)OC + F[C](F)F | 459 |
| C-F | COC(=O)C=CC=C[C](F)F + fluorine atom ([F]) | 452 |
| C-H | [CH2]OC(=O)C=CC=CC(F)(F)F + hydrogen atom ([H]) | 415 |
| C-H | COC(=O)[C]=CC=CC(F)(F)F + hydrogen atom ([H]) | 475 |
| C-H | COC(=O)C=[C]C=CC(F)(F)F + hydrogen atom ([H]) | 435 |
| C-H | COC(=O)C=C[C]=CC(F)(F)F + hydrogen atom ([H]) | 429 |
| C-H | COC(=O)C=CC=[C]C(F)(F)F + hydrogen atom ([H]) | 480 |

c1ccc2c3c([nH]c2c1)CCN3

| bond | radicals formed | bond dissociation enthalpy (kJ/mol) |
| --- | --- | --- |
| C-H | [c]1ccc2c3c([nH]c2c1)CCN3 + hydrogen atom ([H]) | 472 |
| C-H | [c]1ccc2[nH]c3c(c2c1)NCC3 + hydrogen atom ([H]) | 473 |
| C-H | [c]1cccc2[nH]c3c(c12)NCC3 + hydrogen atom ([H]) | 472 |
| N-H | c1ccc2c(c1)[N]C1=C2NCC1 + hydrogen atom ([H]) | 317 |
| C-H | [c]1cccc2c3c([nH]c12)CCN3 + hydrogen atom ([H]) | 473 |
| C-H | [CH]1CNc2c1[nH]c1ccccc21 + hydrogen atom ([H]) | 330 |
| C-H | [CH]1Cc2[nH]c3ccccc3c2N1 + hydrogen atom ([H]) | 380 |
| N-H | c1ccc2c3c([nH]c2c1)CC[N]3 + hydrogen atom ([H]) | 321 |

C=C(C)CC(=O)Oc1ccccc1

| bond | radicals formed | bond dissociation enthalpy (kJ/mol) |
| --- | --- | --- |
| C-C | C=[C]CC(=O)Oc1ccccc1 + methyl radical ([CH3]) | 421 |
| C-C | C=[C]C + [CH2]C(=O)Oc1ccccc1 | 395 |
| C-O | C=C(C)C[C]=O + phenoxy radical ([O]c1ccccc1) | 317 |
| C-O | C=C(C)CC([O])=O + phenyl radical ([c]1ccccc1) | 419 |
| C-H | [CH]=C(C)CC(=O)Oc1ccccc1 + hydrogen atom ([H]) | 470 |
| C-H | [CH2]C(=C)CC(=O)Oc1ccccc1 + hydrogen atom ([H]) | 373 |
| C-H | C=C(C)[CH]C(=O)Oc1ccccc1 + hydrogen atom ([H]) | 348 |
| C-H | C=C(C)CC(=O)Oc1[c]cccc1 + hydrogen atom ([H]) | 476 |
| C-H | C=C(C)CC(=O)Oc1c[c]ccc1 + hydrogen atom ([H]) | 472 |
| C-H | C=C(C)CC(=O)Oc1cc[c]cc1 + hydrogen atom ([H]) | 474 |

CC(C)(C)N1CCN(F)CC1

| bond | radicals formed | bond dissociation enthalpy (kJ/mol) |
| --- | --- | --- |
| C-C | methyl radical ([CH3]) + C[C](C)N1CCN(F)CC1 | 340 |
| C-N | tert-butyl radical (C[C](C)C) + FN1CC[N]CC1 | 319 |
| F-N | CC(C)(C)N1CC[N]CC1 + fluorine atom ([F]) | 302 |
| C-H | [CH2]C(C)(C)N1CCN(F)CC1 + hydrogen atom ([H]) | 424 |
| C-H | CC(C)(C)N1[CH]CN(F)CC1 + hydrogen atom ([H]) | 385 |
| C-H | CC(C)(C)N1C[CH]N(F)CC1 + hydrogen atom ([H]) | 407 |